**Molecules in contact (calculated, gas phase, best geometry found, against the relaxed molecules far apart, from a machine-learned potential, ±0.4 kJ/mol)**

pair	interaction energy (kJ/mol)	closest contact
hydrogen fluoride, F with hydrogen chloride, Cl	-12.2	H···Cl 2.33 Å
C=C(C)CF with water, O	-19.4	F···H 1.98 Å
C[S@@](=O)C[SiH3] with methanethiol, CS	-19.6	O···H 2.43 Å
CCC(=O)F with acetone, CC(C)=O	-26.0	H···O 2.61 Å
bromide, [Br-] with water, O	-53.9	Br···H 2.36 Å
ammonium, [NH4+] with water, O	-85.5	H···O 1.65 Å